Vibrations, calculated (gas phase, harmonic):

**C#C[C@]1(Cl)CC[C@H](C(=O)OC)C1, C9H11ClO2**

Frequencies (harmonic, cm-1): 25, 29, 96, 140, 142, 157, 174, 194, 272, 284, 329, 368, 376, 468, 506, 531, 605, 639, 652, 667, 700, 775, 812, 857, 899, 949, 978, 1008, 1028, 1056, 1086, 1143, 1153, 1186, 1195, 1212, 1227, 1238, 1253, 1304, 1312, 1346, 1360, 1406, 1479, 1482, 1494, 1497, 1506, 1508, 1789, 2179, 3060, 3066, 3072, 3079, 3112, 3127, 3138, 3142, 3148, 3181, 3463
Zero-point energy: 115.3 kcal/mol
Entropy at 298.15 K (vibrations below 60 cm^-1 counted as 60): 461.3 J/(mol K)
Rotational constants (GHz): 1.744, 0.440, 0.396

**C#C[C@]1(Cl)CC[C@@H](C(=O)OC)C1, C9H11ClO2**

Frequencies (harmonic, cm-1): 33, 57, 89, 130, 144, 166, 167, 205, 280, 304, 348, 364, 450, 468, 503, 509, 572, 620, 651, 668, 694, 766, 825, 845, 896, 934, 984, 1004, 1028, 1050, 1114, 1127, 1149, 1186, 1193, 1220, 1234, 1242, 1255, 1275, 1316, 1326, 1366, 1381, 1478, 1484, 1496, 1497, 1508, 1514, 1795, 2178, 3054, 3059, 3065, 3071, 3090, 3129, 3142, 3148, 3156, 3179, 3462
Zero-point energy: 115.3 kcal/mol
Entropy at 298.15 K (vibrations below 60 cm^-1 counted as 60): 459.1 J/(mol K)
Rotational constants (GHz): 1.491, 0.546, 0.509

**C[C@H](Br)C(F)(F)F, C3H4BrF3**

Frequencies (harmonic, cm-1): 74, 162, 236, 247, 282, 317, 433, 524, 574, 651, 696, 832, 999, 1070, 1115, 1158, 1222, 1263, 1308, 1393, 1424, 1502, 1506, 3059, 3126, 3143, 3158
Zero-point energy: 45.0 kcal/mol
Entropy at 298.15 K (vibrations below 60 cm^-1 counted as 60): 362.3 J/(mol K)
Rotational constants (GHz): 2.992, 1.167, 0.999

**C=C[C@@H]1C=C[C@H](CC)C=C1, C10H14**

Frequencies (harmonic, cm-1): 32, 83, 101, 150, 198, 261, 282, 311, 355, 414, 459, 567, 581, 621, 680, 730, 751, 792, 857, 882, 928, 935, 950, 982, 999, 1001, 1010, 1020, 1076, 1077, 1104, 1151, 1152, 1188, 1219, 1283, 1286, 1290, 1314, 1350, 1376, 1384, 1417, 1419, 1444, 1454, 1494, 1502, 1514, 1683, 1684, 1731, 2988, 3002, 3030, 3039, 3068, 3115, 3117, 3139, 3142, 3143, 3149, 3167, 3169, 3235
Zero-point energy: 133.0 kcal/mol
Entropy at 298.15 K (vibrations below 60 cm^-1 counted as 60): 411.9 J/(mol K)
Rotational constants (GHz): 2.399, 0.849, 0.824

**CS(=O)(=O)[N@]1C[C@H]1C(=O)O, C4H7NO4S**

Frequencies (harmonic, cm-1): 38, 51, 104, 158, 207, 230, 281, 305, 340, 435, 467, 519, 541, 600, 636, 674, 783, 813, 839, 905, 964, 985, 989, 1034, 1122, 1143, 1168, 1182, 1197, 1252, 1334, 1362, 1392, 1461, 1462, 1465, 1494, 1832, 3069, 3142, 3174, 3188, 3192, 3253, 3769
Zero-point energy: 78.0 kcal/mol
Entropy at 298.15 K (vibrations below 60 cm^-1 counted as 60): 416.8 J/(mol K)
Rotational constants (GHz): 2.499, 0.706, 0.676

**C#CC[C@H]1C(=O)N[C@H]1Cl, C6H6ClNO**

Frequencies (harmonic, cm-1): 58, 67, 111, 203, 212, 330, 345, 393, 432, 465, 585, 648, 660, 667, 722, 765, 882, 941, 979, 1001, 1028, 1150, 1164, 1188, 1239, 1293, 1310, 1326, 1379, 1394, 1477, 1871, 2180, 3061, 3094, 3109, 3143, 3463, 3623
Zero-point energy: 68.6 kcal/mol
Entropy at 298.15 K (vibrations below 60 cm^-1 counted as 60): 395.5 J/(mol K)
Rotational constants (GHz): 1.838, 1.154, 0.781